Calculated geometry (isolated molecules, Å, at the energy minimum):

17
C3H8BNO3S
H 1.5921 1.1847 0.1462
H 2.1722 -2.3818 1.5235
H -0.9367 0.3049 0.7800
C -0.6894 -0.1785 -0.1657
O 2.5347 -1.4936 1.5033
N 0.0409 -2.4069 0.7280
H -1.5837 -0.6846 -0.5272
H -2.5006 1.7568 -1.3608
C 0.4455 -1.1712 0.0207
O -1.0846 -2.4021 1.1655
S -0.1929 1.0872 -1.3589
C -1.5557 2.2382 -1.1206
B 1.7673 -0.6386 0.7851
H 0.8072 -1.5435 -0.9472
H -1.5728 2.6054 -0.0973
O 2.1528 0.6523 0.7255
H -1.3960 3.0713 -1.7999
SMILES: CSC[C@H](N=O)B(O)O